Bonds broken and formed, calculated (isolated molecules, 298.15 K, bond dissociation enthalpies in kcal/mol, from a machine-learned potential, ±0.5 kcal/mol):

FC(F)N1C=CNC=C1 + water, O -> ON1C=CNC=C1 + FCF: ΔH 46.3 kcal/mol
  broken: N-C in FC(F)N1C=CNC=C1 58.0, O-H in water, O 118.6
  formed: N-O in ON1C=CNC=C1 28.7, C-H in FCF 101.6